# Conformers (computed, isolated molecules, atoms numbered as in the SMILES, hydrogens last, ±0.1 kcal/mol)

## CP(C)c1cc(F)ccc1/C=N/c1cnc(O)nn1

| conformer | shape | energy above the lowest (kcal/mol) |
| --- | --- | --- |
| 1 | C1-P2-C4-C5 5°; C9-C10-C11-N12 -9°; C11-N12-C13-C14 -149°; N15-C16-O17-H31 -180° | 0.00 |
| 2 | C1-P2-C4-C5 -102°; C9-C10-C11-N12 171°; C11-N12-C13-C14 -151°; N15-C16-O17-H31 -179° | 0.92 |
| 3 | C1-P2-C4-C5 6°; C9-C10-C11-N12 -9°; C11-N12-C13-C14 -149°; N15-C16-O17-H31 0° | 0.97 |
| 4 | C1-P2-C4-C5 -49°; C9-C10-C11-N12 4°; C11-N12-C13-C14 -152°; N15-C16-O17-H31 -179° | 1.21 |
| 5 | C1-P2-C4-C5 107°; C9-C10-C11-N12 -13°; C11-N12-C13-C14 175°; N15-C16-O17-H31 0° | 1.74 |

## CCC(O)(O)CCO

| conformer | shape | energy above the lowest (kcal/mol) |
| --- | --- | --- |
| 1 | C1-C2-C3-O4 62°; C2-C3-O4-H14 -70°; C2-C3-O5-H15 -161°; C2-C3-C6-C7 -174°; C3-C6-C7-O8 -64°; hydrogen bond O5-H···O8 1.91 Å | 0.00 |
| 2 | C1-C2-C3-O4 -56°; C2-C3-O4-H14 -71°; C2-C3-O5-H15 -161°; C2-C3-C6-C7 -176°; C3-C6-C7-O8 -64°; hydrogen bond O5-H···O8 1.90 Å | 0.25 |
| 3 | C1-C2-C3-O4 59°; C2-C3-O4-H14 164°; C2-C3-O5-H15 72°; C2-C3-C6-C7 179°; C3-C6-C7-O8 63°; hydrogen bond O4-H···O8 1.94 Å | 0.43 |
| 4 | C1-C2-C3-O4 -180°; C2-C3-O4-H14 -67°; C2-C3-O5-H15 -166°; C2-C3-C6-C7 -177°; C3-C6-C7-O8 -63°; hydrogen bond O5-H···O8 1.95 Å | 0.54 |
| 5 | C1-C2-C3-O4 -57°; C2-C3-O4-H14 -71°; C2-C3-O5-H15 -164°; C2-C3-C6-C7 179°; C3-C6-C7-O8 -63°; hydrogen bond O5-H···O8 1.93 Å | 0.62 |

## C[C@H]1OCN[C@H](C(F)(F)F)[C@H]1NC(F)F

| conformer | shape | energy above the lowest (kcal/mol) |
| --- | --- | --- |
| 1 | N5-C6-C7-F8 174°; C6-C11-N12-C13 -125°; C11-N12-C13-F14 -53°; C1 on C2 equatorial; C7 on C6 axial; N12 on C11 axial | 0.00 |
| 2 | N5-C6-C7-F8 172°; C6-C11-N12-C13 49°; C11-N12-C13-F14 161°; C1 on C2 equatorial; C7 on C6 axial; N12 on C11 axial | 1.61 |
| 3 | N5-C6-C7-F8 173°; C6-C11-N12-C13 -141°; C11-N12-C13-F14 69°; C1 on C2 equatorial; C7 on C6 axial; N12 on C11 axial | 2.56 |
| 4 | N5-C6-C7-F8 171°; C6-C11-N12-C13 -51°; C11-N12-C13-F14 -168°; C1 on C2 equatorial; C7 on C6 axial; N12 on C11 axial | 5.03 |

## C[C@H]1OCN[C@H](C(F)(F)F)[C@@H]1NC(F)F

| conformer | shape | energy above the lowest (kcal/mol) |
| --- | --- | --- |
| 1 | N5-C6-C7-F8 -170°; C6-C11-N12-C13 142°; C11-N12-C13-F14 51°; C1 on C2 axial; C7 on C6 equatorial; N12 on C11 axial | 0.00 |
| 2 | N5-C6-C7-F8 50°; C6-C11-N12-C13 86°; C11-N12-C13-F14 -64°; C1 on C2 equatorial; C7 on C6 axial; N12 on C11 equatorial | 1.30 |
| 3 | N5-C6-C7-F8 69°; C6-C11-N12-C13 -79°; C11-N12-C13-F14 81°; C1 on C2 axial; C7 on C6 equatorial; N12 on C11 axial | 1.45 |
| 4 | N5-C6-C7-F8 -53°; C6-C11-N12-C13 145°; C11-N12-C13-F14 61°; C1 on C2 axial; C7 on C6 equatorial; N12 on C11 axial | 2.43 |
| 5 | N5-C6-C7-F8 -170°; C6-C11-N12-C13 152°; C11-N12-C13-F14 66°; C1 on C2 axial; C7 on C6 equatorial; N12 on C11 axial | 3.63 |

## C[C@H]1OCN[C@@H](C(F)(F)F)[C@H]1NC(F)F

| conformer | shape | energy above the lowest (kcal/mol) |
| --- | --- | --- |
| 1 | N5-C6-C7-F8 51°; C6-C11-N12-C13 74°; C11-N12-C13-F14 -80°; C1 on C2 equatorial; C7 on C6 equatorial; N12 on C11 axial | 0.00 |
| 2 | N5-C6-C7-F8 -63°; C6-C11-N12-C13 -116°; C11-N12-C13-F14 50°; C1 on C2 equatorial; C7 on C6 equatorial; N12 on C11 axial | 0.84 |
| 3 | N5-C6-C7-F8 58°; C6-C11-N12-C13 -119°; C11-N12-C13-F14 53°; C1 on C2 equatorial; C7 on C6 equatorial; N12 on C11 axial | 0.87 |
| 4 | N5-C6-C7-F8 53°; C6-C11-N12-C13 -93°; C11-N12-C13-F14 -67°; C1 on C2 equatorial; C7 on C6 equatorial; N12 on C11 axial | 1.41 |
| 5 | N5-C6-C7-F8 176°; C6-C11-N12-C13 -102°; C11-N12-C13-F14 -69°; C1 on C2 equatorial; C7 on C6 equatorial; N12 on C11 axial | 2.43 |

## C[C@H]1OCN[C@@H](C(F)(F)F)[C@@H]1NC(F)F

| conformer | shape | energy above the lowest (kcal/mol) |
| --- | --- | --- |
| 1 | N5-C6-C7-F8 -58°; C6-C11-N12-C13 115°; C11-N12-C13-F14 67°; C1 on C2 equatorial; C7 on C6 equatorial; N12 on C11 equatorial | 0.00 |
| 2 | N5-C6-C7-F8 180°; C6-C11-N12-C13 -71°; C11-N12-C13-F14 61°; C1 on C2 equatorial; C7 on C6 equatorial; N12 on C11 equatorial | 0.44 |
| 3 | N5-C6-C7-F8 -176°; C6-C11-N12-C13 -48°; C11-N12-C13-F14 -71°; C1 on C2 equatorial; C7 on C6 equatorial; N12 on C11 equatorial | 2.35 |
| 4 | N5-C6-C7-F8 -168°; C6-C11-N12-C13 113°; C11-N12-C13-F14 -176°; C1 on C2 equatorial; C7 on C6 equatorial; N12 on C11 equatorial | 2.37 |
| 5 | N5-C6-C7-F8 -54°; C6-C11-N12-C13 135°; C11-N12-C13-F14 171°; C1 on C2 equatorial; C7 on C6 equatorial; N12 on C11 equatorial | 3.38 |